## Geometry, computed (gas phase, Å, at the energy minimum)

### CC(=O)C/C=C/COC(F)(F)F, C7H9F3O2

21
CC(=O)C/C=C/COC(F)(F)F C7H9F3O2
C 0.384 0.239 0.667
C 3.070 2.320 1.836
H -2.094 -0.574 0.322
F 2.957 3.445 2.518
H 2.244 0.829 -0.202
H -3.440 -2.610 -0.605
F 3.779 1.454 2.573
H -3.169 -3.037 -2.309
C -3.157 -2.229 -1.586
H 0.328 0.241 -1.421
F 3.797 2.565 0.738
C 1.809 0.649 0.780
H 2.397 -0.104 1.304
C -0.223 0.068 -0.504
O 1.844 1.872 1.550
O -0.836 -2.101 -2.109
H -2.243 0.393 -1.125
H -0.143 0.062 1.597
H -3.889 -1.468 -1.859
C -1.777 -1.629 -1.513
C -1.637 -0.385 -0.651

Rotational constants (GHz): 3.214, 0.257, 0.251

### CC(=O)C/C=C\COC(F)(F)F, C7H9F3O2

21
CC(=O)C/C=C\COC(F)(F)F C7H9F3O2
C -0.766 0.068 -1.165
C 2.437 0.625 2.258
H -0.251 -0.880 -1.031
H 0.324 -0.997 2.625
H 1.777 1.380 2.686
C 1.706 -0.153 1.199
C -0.706 0.355 1.327
C 0.338 -0.704 1.576
F -1.085 -1.661 -3.282
C -1.785 -0.523 -3.190
H 0.156 -1.583 0.961
H 3.322 1.093 1.839
H 2.722 -0.049 3.066
H -1.061 0.909 2.186
F -1.123 0.389 -3.914
H -1.920 1.473 0.045
H -0.108 0.738 -1.719
O -1.976 -0.137 -1.926
C -1.182 0.685 0.125
O 2.149 -0.313 0.084
F -2.966 -0.715 -3.751

Rotational constants (GHz): 2.122, 0.378, 0.353